## Computed enthalpies of homolysis (gas phase, 298.15 K, some bonds left out, ±2 kJ/mol)

### CCOC(=O)C(O)CC

bond: radicals formed | enthalpy of homolysis (kJ/mol)
- O-H: CCOC(=O)C([O])CC + [H] | 462
- C-H: [CH2]COC(=O)C(O)CC + [H] | 431
- C-O: CC[O] + CCC(O)[C]=O | 426
- C-H: [CH2]CC(O)C(=O)OCC + [H] | 425
- C-H: C[CH]C(O)C(=O)OCC + [H] | 420
- C-H: C[CH]OC(=O)C(O)CC + [H] | 411
- C-O: [CH2]C + CCC(O)C([O])=O | 386
- C-C: [CH2]C(O)C(=O)OCC + [CH3] | 382
- C-C: CCO[C]=O + CC[CH]O | 381
- C-C: [CH3] + [CH2]OC(=O)C(O)CC | 381
- C-O: CC[CH]C(=O)OCC + [OH] | 380
- C-H: CCOC(=O)[C](O)CC + [H] | 348
- C-C: CCOC(=O)[CH]O + [CH2]C | 317

### CCOC(=O)C(O)CO

- O-H: CCOC(=O)C([O])CO + [H] | 466
- O-H: CCOC(=O)C(O)C[O] + [H] | 452
- C-H: [CH2]COC(=O)C(O)CO + [H] | 431
- C-O: CC[O] + O=[C]C(O)CO | 431
- C-H: C[CH]OC(=O)C(O)CO + [H] | 413
- C-O: [CH2]C(O)C(=O)OCC + [OH] | 407
- C-H: CCOC(=O)C(O)[CH]O + [H] | 401
- C-O: [CH2]C + [O]C(=O)C(O)CO | 391
- C-O: CCOC(=O)[CH]CO + [OH] | 385
- C-C: [CH3] + [CH2]OC(=O)C(O)CO | 382
- C-C: CCO[C]=O + O[CH]CO | 378
- C-H: CCOC(=O)[C](O)CO + [H] | 361
- C-C: CCOC(=O)[CH]O + [CH2]O | 314

### CCOC(=O)C(O)Cl

- O-H: CCOC(=O)C([O])Cl + [H] | 463
- C-O: CC[O] + O=[C]C(O)Cl | 432
- C-H: [CH2]COC(=O)C(O)Cl + [H] | 431
- C-H: C[CH]OC(=O)C(O)Cl + [H] | 413
- C-C: [CH3] + [CH2]OC(=O)C(O)Cl | 383
- C-O: CCOC(=O)[CH]Cl + [OH] | 382
- C-H: CCOC(=O)[C](O)Cl + [H] | 375
- C-C: CCO[C]=O + O[CH]Cl | 368
- C-Cl: CCOC(=O)[CH]O + [Cl] | 292